**Bond dissociation enthalpy by substituent (calculated, isolated molecules, 298.15 K, ±0.5 kcal/mol)**

substituent	molecule	product	bond dissociation enthalpy (kcal/mol)
silyl	NCC(C=O)C[SiH3]	NC[C](C=O)C[SiH3] + [H]	85.6
tert-butyl	CC(C)(C)CC(C=O)CN	CC(C)(C)C[C](C=O)CN + [H]	87.5
carboxymethyl	NCC(C=O)CCC(=O)O	NC[C](C=O)CCC(=O)O + [H]	87.8
mercapto	NCC(C=O)CS	NC[C](C=O)CS + [H]	88.1
cyclopropyl	NCC(C=O)CC1CC1	NC[C](C=O)CC1CC1 + [H]	88.2
H	CC(C=O)CN	C[C](C=O)CN + [H]	88.4
2-thienyl	NCC(C=O)Cc1cccs1	NC[C](C=O)Cc1cccs1 + [H]	90.0
trifluoromethoxy	NCC(C=O)COC(F)(F)F	NC[C](C=O)COC(F)(F)F + [H]	90.7

substituent	molecule	product	bond dissociation enthalpy (kcal/mol)
4-nitrophenyl	CP(C)NC(C(=O)O)c1ccc([N+](=O)[O-])cc1	CP(C)N[CH]c1ccc([N+](=O)[O-])cc1 + O=[C]O	69.1
2-thienyl	CP(C)NC(C(=O)O)c1cccs1	CP(C)N[CH]c1cccs1 + O=[C]O	70.4
cyano	CP(C)NC(C#N)C(=O)O	CP(C)N[CH]C#N + O=[C]O	70.6
phenyl	CP(C)NC(C(=O)O)c1ccccc1	CP(C)N[CH]c1ccccc1 + O=[C]O	72.3
trifluoromethyl	CP(C)NC(C(=O)O)C(F)(F)F	CP(C)N[CH]C(F)(F)F + O=[C]O	80.2
carbamoyl	CP(C)NC(C(N)=O)C(=O)O	CP(C)N[CH]C(N)=O + O=[C]O	81.2
difluoromethyl	CP(C)NC(C(=O)O)C(F)F	CP(C)N[CH]C(F)F + O=[C]O	82.2
H	CP(C)NCC(=O)O	[CH2]NP(C)C + O=[C]O	84.6
benzyl	CP(C)NC(Cc1ccccc1)C(=O)O	CP(C)N[CH]Cc1ccccc1 + O=[C]O	85.1

substituent	molecule	product	bond dissociation enthalpy (kcal/mol)
4-aminophenyl	Nc1ccc(-c2ccc([SiH3])[nH]2)cc1	Nc1ccc(C2=CC=C([SiH3])[N]2)cc1 + [H]	88.1
phenyl	[SiH3]c1ccc(-c2ccccc2)[nH]1	[SiH3]C1=CC=C(c2ccccc2)[N]1 + [H]	90.4
hydroxymethyl	OCc1ccc([SiH3])[nH]1	OCC1=CC=C([SiH3])[N]1 + [H]	93.2
propynyl	CC#Cc1ccc([SiH3])[nH]1	CC#CC1=CC=C([SiH3])[N]1 + [H]	93.7
isopropyl	CC(C)c1ccc([SiH3])[nH]1	CC(C)C1=CC=C([SiH3])[N]1 + [H]	93.8
dimethylphosphino	CP(C)c1ccc([SiH3])[nH]1	CP(C)C1=CC=C([SiH3])[N]1 + [H]	93.9
H	[SiH3]c1ccc[nH]1	[SiH3]C1=CC=C[N]1 + [H]	97.3
trimethylsilyl	C[Si](C)(C)c1ccc([SiH3])[nH]1	C[Si](C)(C)C1=CC=C([SiH3])[N]1 + [H]	98.5